Bond dissociation enthalpy by substituent, calculated (gas phase, 298.15 K, machine-learned potential, ±0.5 kcal/mol)

| substituent | molecule | product | bond dissociation enthalpy (kcal/mol) |
| --- | --- | --- | --- |
| H | C=CC(OC(C)=O)SC | C=C[C](OC(C)=O)SC + [H] | 83.4 |
| dimethylphosphino | C=CC(OC(=O)CP(C)C)SC | C=C[C](OC(=O)CP(C)C)SC + [H] | 83.7 |
| isopropyl | C=CC(OC(=O)CC(C)C)SC | C=C[C](OC(=O)CC(C)C)SC + [H] | 84.1 |
| 4-methoxyphenyl | C=CC(OC(=O)Cc1ccc(OC)cc1)SC | C=C[C](OC(=O)Cc1ccc(OC)cc1)SC + [H] | 84.3 |
| methylthio | C=CC(OC(=O)CSC)SC | C=C[C](OC(=O)CSC)SC + [H] | 84.4 |
| cyano | C=CC(OC(=O)CC#N)SC | C=C[C](OC(=O)CC#N)SC + [H] | 85.8 |

| substituent | molecule | product | bond dissociation enthalpy (kcal/mol) |
| --- | --- | --- | --- |
| hydroxymethyl | CSc1ccc(CO)cc1 | CSc1[c]cc(CO)cc1 + [H] | 112.0 |
| hydroperoxy | CSc1ccc(OO)cc1 | CSc1[c]cc(OO)cc1 + [H] | 112.1 |
| vinyl | C=Cc1ccc(SC)cc1 | C=Cc1c[c]c(SC)cc1 + [H] | 112.2 |
| 4-(trifluoromethyl)phenyl | CSc1ccc(-c2ccc(C(F)(F)F)cc2)cc1 | CSc1[c]cc(-c2ccc(C(F)(F)F)cc2)cc1 + [H] | 112.2 |
| methoxycarbonyl | COC(=O)c1ccc(SC)cc1 | COC(=O)c1c[c]c(SC)cc1 + [H] | 112.4 |
| azido | CSc1ccc(N=[N+]=[N-])cc1 | CSc1[c]cc(N=[N+]=[N-])cc1 + [H] | 112.4 |
| formyl | CSc1ccc(C=O)cc1 | CSc1[c]cc(C=O)cc1 + [H] | 112.5 |
| methylsulfonyl | CSc1ccc(S(C)(=O)=O)cc1 | CSc1[c]cc(S(C)(=O)=O)cc1 + [H] | 112.6 |

| substituent | molecule | product | bond dissociation enthalpy (kcal/mol) |
| --- | --- | --- | --- |
| H | COC(=O)C1CCNCC1 | COC(=O)C1C[CH]NCC1 + [H] | 91.7 |
| ethyl | CCN1CCC(C(=O)OC)CC1 | CCN1[CH]CC(C(=O)OC)CC1 + [H] | 91.9 |
| dimethylamino | COC(=O)C1CCN(N(C)C)CC1 | COC(=O)C1C[CH]N(N(C)C)CC1 + [H] | 92.0 |
| methylthio | COC(=O)C1CCN(SC)CC1 | COC(=O)C1C[CH]N(SC)CC1 + [H] | 92.9 |
| nitro | COC(=O)C1CCN([N+](=O)[O-])CC1 | COC(=O)C1C[CH]N([N+](=O)[O-])CC1 + [H] | 93.1 |
| carboxy | COC(=O)C1CCN(C(=O)O)CC1 | COC(=O)C1C[CH]N(C(=O)O)CC1 + [H] | 94.1 |
| methoxy | COC(=O)C1CCN(OC)CC1 | COC(=O)C1C[CH]N(OC)CC1 + [H] | 95.1 |
| hydroxy | COC(=O)C1CCN(O)CC1 | COC(=O)C1C[CH]N(O)CC1 + [H] | 95.3 |